Computed geometry of O=C/C=C/[C@@H](O)c1ccc(F)cc1, C10H9FO2 (gas phase, Å, at the energy minimum)

22
O=C/C=C/[C@@H](O)c1ccc(F)cc1 C10H9FO2
C -0.8707 -0.8421 -1.7295
C -0.1923 1.2062 -0.6659
O -1.6128 -0.0231 1.6380
O 2.6296 -0.0286 4.2297
F -0.2020 1.6553 -4.2410
H -1.1470 -1.7803 0.6476
H 0.0160 1.7643 0.2368
C -0.3318 1.0703 -3.0407
H 1.3179 -1.4732 0.9370
C -0.7524 -0.7672 0.7939
H -2.4213 0.1522 1.1520
C 0.5765 -0.8864 1.4706
H -1.1929 -1.8729 -1.6607
C -0.6012 -0.1250 -0.5688
H -0.9440 -0.7886 -3.8937
C 0.8990 -0.3206 2.6374
C -0.7352 -0.2491 -2.9822
H 2.9261 -1.1181 2.5615
H 0.2549 2.8440 -2.0032
H 0.1928 0.2693 3.2036
C -0.0582 1.8154 -1.9048
C 2.2491 -0.5021 3.1825

Rotational constants (GHz): 1.768, 0.337, 0.313